Conformers (calculated, isolated molecules, atoms numbered as in the SMILES, hydrogens last, machine-learned potential, ±0.4 kJ/mol)

Oc1cncnc1C(F)(F)F:

conformer	shape	energy above the lowest (kJ/mol)
1	H12-O1-C2-C3 180°; N6-C7-C8-F9 179°	0.00
2	H12-O1-C2-C3 0°; N6-C7-C8-F9 0°	8.82

C#Cc1cc(CN[C@@H](C)O/C=N/O)cc(C)n1:

conformer	shape	energy above the lowest (kJ/mol)
1	C4-C5-C6-N7 -149°; C5-C6-N7-C8 93°; C6-N7-C8-C9 -60°; N7-C8-O10-C11 69°; C8-O10-C11-N12 -2°	0.00
2	C4-C5-C6-N7 30°; C5-C6-N7-C8 93°; C6-N7-C8-C9 -60°; N7-C8-O10-C11 68°; C8-O10-C11-N12 -2°	1.04
3	C4-C5-C6-N7 118°; C5-C6-N7-C8 -67°; C6-N7-C8-C9 -59°; N7-C8-O10-C11 66°; C8-O10-C11-N12 1°	1.69
4	C4-C5-C6-N7 119°; C5-C6-N7-C8 -68°; C6-N7-C8-C9 -60°; N7-C8-O10-C11 66°; C8-O10-C11-N12 2°	1.76
5	C4-C5-C6-N7 112°; C5-C6-N7-C8 -179°; C6-N7-C8-C9 -67°; N7-C8-O10-C11 66°; C8-O10-C11-N12 0°	2.87

C#Cc1cc(CN[C@@H](C)O/C=N\O)cc(C)n1:

conformer	shape	energy above the lowest (kJ/mol)
1	C4-C5-C6-N7 134°; C5-C6-N7-C8 -68°; C6-N7-C8-C9 -176°; N7-C8-O10-C11 102°; C8-O10-C11-N12 -167°	0.00
2	C4-C5-C6-N7 -64°; C5-C6-N7-C8 -64°; C6-N7-C8-C9 -180°; N7-C8-O10-C11 176°; C8-O10-C11-N12 -29°	6.69
3	C4-C5-C6-N7 118°; C5-C6-N7-C8 -63°; C6-N7-C8-C9 -177°; N7-C8-O10-C11 149°; C8-O10-C11-N12 168°	8.51